## Computed bond dissociation enthalpies of C=CC1CC(Cl)CO1 (gas phase, 298.15 K, machine-learned potential, ±0.5 kcal/mol)

bond: radicals formed, bond dissociation enthalpy (kcal/mol)
C-C: vinyl radical ([CH]=C) + ClC1C[CH]OC1, 96.4
C-Cl: C=CC1C[CH]CO1 + chlorine atom ([Cl]), 83.1
C-H: [CH]=CC1CC(Cl)CO1 + hydrogen atom ([H]), 111.6
C-H: C=[C]C1CC(Cl)CO1 + hydrogen atom ([H]), 109.3
C-H: C=C[C]1CC(Cl)CO1 + hydrogen atom ([H]), 79.1
C-H: C=CC1[CH]C(Cl)CO1 + hydrogen atom ([H]), 98.0
C-H: C=CC1C[C](Cl)CO1 + hydrogen atom ([H]), 96.8
C-H: C=CC1CC(Cl)[CH]O1 + hydrogen atom ([H]), 90.4